Computed reaction enthalpies from bond strengths (isolated molecules, 298.15 K, bond dissociation enthalpies in kJ/mol, from a machine-learned potential, ±2 kJ/mol):

CCC(CS(C)=O)=NC + ammonia, N -> ethylamine, CCN + CN=CCS(C)=O
Broken: C-C in CCC(CS(C)=O)=NC 360, N-H in ammonia, N 449
Formed: C-N in ethylamine, CCN 356, C-H in CN=CCS(C)=O 403
ΔH = 809 - 759 = 50 kJ/mol